## Isomers of C14H20N4SSi (computed, gas phase, 298.15 K, ±1.3 kJ/mol)

isomer	ΔH relative to the lowest isomer listed (kJ/mol)
CN(C)/C(=C\c1ncsn1)c1cnccc1[Si](C)(C)C	14
CN(C)/C(=C/c1ncsn1)c1cnccc1[Si](C)(C)C	0